## Bond lengths and angles of CC(=O)Oc1cccc(C(=O)OCC(C)(C)C)c1, computed (isolated molecules, atoms numbered as in the SMILES, hydrogens last)

| bond | length (Å) |
| --- | --- |
| C1-C2 | 1.497 |
| C2=O3 | 1.197 |
| C2-O4 | 1.365 |
| O4-C5 | 1.391 |
| C5:C6 | 1.385 |
| C6:C7 | 1.392 |
| C7:C8 | 1.387 |
| C8:C9 | 1.394 |
| C9-C10 | 1.489 |
| C10=O11 | 1.206 |
| C10-O12 | 1.339 |
| O12-C13 | 1.437 |
| C13-C14 | 1.519 |
| C14-C15 | 1.526 |
| C14-C16 | 1.527 |
| C14-C17 | 1.526 |
| C9:C18 | 1.392 |
| C18:C5 | 1.385 |
| C1-H19 | 1.084 |
| C1-H20 | 1.087 |
| C1-H21 | 1.089 |
| C6-H22 | 1.080 |
| C7-H23 | 1.080 |
| C8-H24 | 1.080 |
| C13-H25 | 1.091 |
| C13-H26 | 1.091 |
| C15-H27 | 1.089 |
| C15-H28 | 1.090 |
| C15-H29 | 1.091 |
| C16-H30 | 1.091 |
| C16-H31 | 1.091 |
| C16-H32 | 1.090 |
| C17-H33 | 1.089 |
| C17-H34 | 1.091 |
| C17-H35 | 1.090 |
| C18-H36 | 1.078 |

| angle | value (degrees) |
| --- | --- |
| C1-C2-O3 | 126.2 |
| C1-C2-O4 | 110.0 |
| O3-C2-O4 | 123.7 |
| C2-O4-C5 | 117.6 |
| O4-C5-C6 | 117.5 |
| O4-C5-C18 | 120.8 |
| C6-C5-C18 | 121.6 |
| C5-C6-C7 | 119.2 |
| C6-C7-C8 | 120.2 |
| C7-C8-C9 | 119.8 |
| C8-C9-C10 | 118.1 |
| C8-C9-C18 | 120.5 |
| C10-C9-C18 | 121.4 |
| C9-C10-O11 | 124.2 |